One bond to hydrogen stretched or pressed, calculated positions (Å) and forces (kJ/mol/Å, ±0.9). Atoms in the order of the SMILES, hydrogens last

molecule                     bond     relaxed length (Å)  length (Å)  force on H, away from its neighbour (kJ/mol/Å)  energy above the relaxed shape (kJ/mol)
ClCSSCCc1ccccc1              C11–H22  1.080               0.950       646.1                                           37.0
C=CO[C@H](/C=C\c1ccncc1)CCO  C2–H18   1.082               1.405       -461.0                                          100.7

ClCSSCCc1ccccc1

Positions:
Cl1 -3.332 -1.506 1.218
C2 -2.948 -1.484 2.964
S3 -1.200 -1.359 3.337
S4 -0.821 0.620 3.084
C5 -0.428 0.774 1.315
C6 0.763 -0.064 0.868
C7 1.034 0.149 -0.596
C8 0.296 -0.542 -1.559
C9 0.504 -0.310 -2.913
C10 1.457 0.616 -3.325
C11 2.200 1.308 -2.374
C12 1.987 1.075 -1.020
H13 -3.481 -0.646 3.400
H14 -3.296 -2.425 3.384
H15 -0.214 1.839 1.199
H16 -1.315 0.541 0.730
H17 0.545 -1.115 1.060
H18 1.637 0.206 1.462
H19 -0.447 -1.264 -1.241
H20 -0.075 -0.853 -3.646
H21 1.621 0.797 -4.378
H22 2.854 1.940 -2.650
H23 2.566 1.615 -0.282

Forces:
Cl1 0.1 0.7 -1.5
C2 -1.4 0.0 2.4
S3 -0.1 -0.6 0.1
S4 -0.2 0.4 0.1
C5 0.8 0.3 0.9
C6 -0.5 1.8 -1.0
C7 0.5 -0.9 -0.7
C8 2.4 3.5 2.3
C9 -0.2 0.3 -2.1
C10 -5.9 -5.7 9.1
C11 -431.6 -416.6 176.3
C12 -12.4 -10.4 1.2
H13 0.6 -0.9 -0.3
H14 0.4 0.5 -1.1
H15 0.0 0.4 -0.1
H16 -0.5 -0.8 0.1
H17 0.4 -1.3 0.3
H18 0.4 -0.1 0.0
H19 0.5 0.1 0.0
H20 -0.9 -1.5 -1.0
H21 0.4 -0.2 0.7
H22 445.0 429.7 -186.6
H23 2.1 1.3 0.8

C=CO[C@H](/C=C\c1ccncc1)CCO

Positions:
C1 0.828 0.131 2.688
C2 1.472 1.229 2.294
O3 1.570 1.746 1.043
C4 0.906 1.030 -0.003
C5 1.714 -0.172 -0.380
C6 1.270 -1.411 -0.620
C7 -0.116 -1.896 -0.542
C8 -1.238 -1.140 -0.889
C9 -2.501 -1.703 -0.748
N10 -2.728 -2.941 -0.305
C11 -1.650 -3.668 0.007
C12 -0.349 -3.201 -0.100
C13 0.783 2.011 -1.160
C14 -0.243 3.087 -0.889
O15 -1.518 2.450 -0.877
H16 0.847 -0.115 3.738
H17 0.292 -0.526 2.023
H18 2.174 2.039 3.203
H19 -0.089 0.750 0.343
H20 2.782 0.013 -0.442
H21 2.008 -2.173 -0.840
H22 -1.153 -0.137 -1.279
H23 -3.377 -1.125 -1.012
H24 -1.841 -4.673 0.360
H25 0.480 -3.842 0.170
H26 0.496 1.469 -2.063
H27 1.760 2.461 -1.338
H28 -0.040 3.566 0.071
H29 -0.205 3.846 -1.674
H30 -2.174 3.078 -0.573

Forces:
C1 18.3 20.3 33.8
C2 200.7 238.5 231.2
O3 17.2 14.6 46.9
C4 -6.5 -10.7 -4.8
C5 3.4 0.7 -0.6
C6 -1.1 -1.5 0.8
C7 -1.3 1.2 -0.6
C8 1.5 1.4 0.6
C9 2.0 -2.0 -0.3
N10 0.5 -1.6 0.8
C11 -1.2 3.5 -1.4
C12 3.0 -3.3 1.6
C13 -1.3 2.3 1.5
C14 -0.2 1.3 -0.4
O15 1.8 -4.2 -0.9
H16 -1.0 -1.0 -2.1
H17 0.6 1.5 -8.5
H18 -230.6 -265.0 -298.5
H19 -1.1 0.1 0.1
H20 -0.9 -0.4 -0.2
H21 0.1 0.5 -0.4
H22 -0.1 -0.5 0.2
H23 -2.2 1.5 -0.7
H24 -0.2 -1.3 0.2
H25 -2.3 1.6 -0.7
H26 0.4 -0.1 1.2
H27 1.2 0.2 -0.4
H28 0.8 -0.1 -0.4
H29 0.4 0.2 0.0
H30 -1.8 2.5 1.5